Distorted molecules, calculated positions (Å) and forces (eV/Å, ±0.009). Atoms in the order of the SMILES, hydrogens last

**CS[C@@H]1CC[C@@H]1C=O**

Energy above the relaxed shape: 5.267 eV

{"atoms": ["C", "S", "C", "C", "C", "C", "C", "O", "H", "H", "H", "H", "H", "H", "H", "H", "H", "H"],
 "positions": [[-0.024, -0.831, -2.438], [1.17, -1.146, -1.196], [0.579, 0.305, -0.175], [1.327, 0.495, 1.116], [0.029, 1.11, 1.749], [-0.701, 0.417, 0.436], [-1.505, -0.88, 0.567], [-2.496, -1.085, 0.365], [0.246, -1.89, -3.152], [0.35, 0.107, -3.07], [-1.118, -0.548, -2.194], [0.945, 1.33, -0.902], [2.304, 1.139, 1.428], [1.474, -0.666, 1.49], [0.003, 2.267, 1.743], [-0.402, 0.69, 2.641], [-1.458, 1.13, -0.098], [-0.838, -1.448, 1.355]],
 "forces": [[0.714, -0.433, -4.358], [-1.143, 1.197, 1.915], [6.412, 2.961, -4.306], [1.828, -1.521, 3.735], [-0.935, -0.403, -1.864], [-4.622, 3.527, -0.872], [24.448, 5.009, 9.061], [-23.211, -4.863, -5.982], [-1.764, 3.244, 1.596], [-0.733, -1.997, 1.049], [1.697, -1.337, -0.073], [-1.578, -2.74, 1.72], [-2.022, -1.729, -1.652], [-0.13, 2.91, -0.236], [-0.126, -2.071, -0.179], [0.331, 0.08, 0.675], [1.392, -0.931, 0.702], [-0.557, -0.904, -0.932]]}

**COc1ccc([C@@H]2C(=O)OC[C@H]2C(=O)O)cc1**

Energy above the relaxed shape: 6.494 eV

{"atoms": ["C", "O", "C", "C", "C", "C", "C", "C", "O", "O", "C", "C", "C", "O", "O", "C", "C", "H", "H", "H", "H", "H", "H", "H", "H", "H", "H", "H", "H"],
 "positions": [[-4.294, -0.929, -1.995], [-2.971, -1.009, -2.612], [-2.005, -0.489, -1.868], [-2.236, -0.064, -0.477], [-1.214, 0.461, 0.255], [0.053, 0.517, -0.326], [1.218, 1.11, 0.541], [2.346, 1.686, -0.122], [2.241, 2.618, -1.112], [3.557, 1.411, 0.386], [3.222, 0.652, 1.472], [2.072, -0.128, 1.148], [1.526, -0.629, 2.393], [0.674, 0.063, 3.26], [1.973, -1.797, 2.934], [0.392, 0.094, -1.647], [-0.839, -0.412, -2.326], [-4.256, -1.558, -1.034], [-4.956, -1.437, -2.873], [-4.816, 0.041, -1.703], [-3.215, -0.009, -0.044], [-1.396, 0.832, 1.198], [0.87, 1.641, 1.47], [3.454, 1.2, 2.452], [4.194, -0.201, 1.348], [2.221, -0.962, 0.602], [1.515, -2.114, 3.635], [1.333, 0.043, -1.92], [-0.719, -0.762, -3.274]],
 "forces": [[-1.606, -2.45, -1.248], [-2.607, 0.627, 0.034], [-5.462, 0.916, 6.39], [-0.414, -0.09, -1.623], [0.577, -0.782, -2.409], [3.178, 1.331, -0.557], [-1.858, -4.111, 1.169], [0.574, 8.881, -7.62], [0.63, -5.417, 5.151], [-1.889, 1.586, -1.578], [9.041, -3.814, 2.472], [-3.805, 2.571, 2.731], [-5.767, 2.038, 8.968], [4.369, -3.231, -5.463], [2.935, 1.929, -5.876], [-9.059, -0.337, 3.713], [9.585, 1.393, -1.2], [-0.354, 0.638, -1.595], [1.345, 1.09, 2.516], [1.526, -0.641, -0.795], [-0.273, -0.245, -0.033], [-0.163, 0.694, 1.91], [0.312, -0.141, -1.06], [-1.317, -0.836, -1.319], [-2.29, 2.1, 1.36], [0.784, -2.143, -2.758], [-2.6, -0.582, 3.409], [4.117, -0.089, -2.016], [0.489, -0.885, -2.672]]}

**C=C(/C=C/[N+](=O)[O-])C(C)(C)C**

Energy above the relaxed shape: 8.106 eV

{"atoms": ["C", "C", "C", "C", "N", "O", "O", "C", "C", "C", "C", "H", "H", "H", "H", "H", "H", "H", "H", "H", "H", "H", "H", "H"],
 "positions": [[-1.009, 1.728, -0.319], [-0.045, 0.775, -0.087], [0.451, 0.411, 1.099], [-0.285, 0.653, 2.502], [0.338, 0.602, 3.797], [-0.387, 0.906, 4.701], [1.405, 0.031, 3.763], [0.055, -0.333, -1.238], [-0.655, -1.775, -0.294], [-0.592, -0.177, -2.305], [1.679, -0.615, -1.366], [-0.999, 2.577, 0.356], [-1.193, 2.126, -1.232], [1.314, -0.003, 1.38], [-1.247, 1.417, 2.52], [-1.514, -1.553, -0.477], [-0.272, -2.496, -1.177], [-0.022, -1.917, 0.585], [-0.441, -1.0, -3.016], [-1.562, -0.104, -2.113], [-0.211, 0.665, -2.814], [2.083, -0.807, -0.284], [1.727, -1.438, -2.034], [1.939, 0.244, -1.696]],
 "forces": [[2.874, 0.901, 3.178], [-3.97, -0.813, -5.898], [-3.841, 2.15, 10.146], [-1.073, 3.408, -6.141], [-1.138, -1.8, -3.619], [0.147, 0.721, 2.133], [1.788, -0.153, 1.655], [8.807, -3.577, 15.205], [13.344, -1.639, -3.879], [-2.279, 0.221, -10.712], [-4.645, -4.589, 4.707], [-0.533, -0.287, 0.74], [-1.091, 0.028, -3.091], [3.454, -1.893, 0.029], [2.32, -2.524, -0.09], [-10.317, 2.032, -0.426], [-1.085, 0.843, 2.314], [-1.231, 0.025, 0.026], [-0.148, -0.067, 0.073], [-4.434, 0.69, 0.193], [-0.043, 1.425, -1.044], [-0.488, 0.083, -2.475], [0.783, -0.641, -0.468], [2.799, 5.454, -2.553]]}

**O=C(O)CN[N+](=O)[O-]**

Energy above the relaxed shape: 3.790 eV

{"atoms": ["O", "C", "O", "C", "N", "N", "O", "O", "H", "H", "H", "H"],
 "positions": [[-0.574, 1.543, -0.349], [0.315, 1.052, 0.186], [1.726, 1.698, 0.263], [0.453, -0.333, 0.779], [-0.723, -0.872, 0.521], [-0.884, -1.254, -1.118], [-2.22, -1.557, -1.279], [0.099, -1.24, -1.653], [1.447, 2.685, -0.088], [1.3, -0.892, 0.465], [0.527, -0.058, 1.765], [-1.594, -0.689, 0.713]],
 "forces": [[-2.582, 1.637, -1.071], [7.766, 0.318, 0.308], [-4.503, 2.757, -1.339], [0.358, 3.518, -1.158], [1.359, -6.977, -4.829], [-9.138, 0.101, 7.676], [5.718, 0.986, -0.735], [3.855, -0.461, -4.294], [1.38, -3.461, 1.215], [0.694, -0.232, -0.355], [0.422, -0.132, 2.847], [-5.33, 1.947, 1.735]]}

**COC(=O)COC(=O)COP(=O)(O)O**

Energy above the relaxed shape: 0.466 eV

{"atoms": ["C", "O", "C", "O", "C", "O", "C", "O", "C", "O", "P", "O", "O", "O", "H", "H", "H", "H", "H", "H", "H", "H", "H"],
 "positions": [[-2.235, 2.16, 2.613], [-1.384, 2.376, 1.571], [-0.71, 1.256, 1.135], [-0.905, 0.151, 1.571], [0.177, 1.609, -0.021], [0.943, 0.527, -0.342], [1.481, 0.436, -1.553], [1.509, 1.392, -2.299], [2.077, -0.861, -1.899], [1.812, -1.943, -1.019], [0.269, -2.383, -0.827], [-0.629, -1.665, -1.757], [0.455, -3.92, -1.03], [-0.078, -2.288, 0.7], [-2.665, 3.128, 2.848], [-3.071, 1.45, 2.326], [-1.745, 1.732, 3.516], [0.887, 2.423, 0.32], [-0.39, 1.967, -0.866], [1.707, -1.104, -2.919], [3.196, -0.798, -1.921], [-0.401, -4.388, -1.057], [-0.302, -1.382, 0.936]],
 "forces": [[-2.442, -1.233, 1.953], [2.606, -1.151, -2.015], [-1.327, 0.855, -0.039], [0.165, 0.344, 0.181], [1.087, 2.266, 0.925], [0.454, -2.646, 0.49], [-0.267, 2.488, -0.525], [0.036, -0.689, 0.09], [1.126, -1.627, -0.872], [-0.969, 0.063, 0.464], [0.189, 1.003, -0.767], [0.611, -0.542, 0.793], [-0.791, -0.858, -0.113], [0.4, -0.486, -0.672], [-0.034, -0.039, 0.13], [0.927, 0.767, 0.296], [-0.147, 0.332, -0.685], [-1.05, -0.452, -0.403], [-0.284, 0.183, -0.189], [0.333, 0.234, 0.591], [-1.051, 0.248, -0.079], [0.681, 0.319, 0.037], [-0.255, 0.62, 0.41]]}

**NC[C@@H](CC1CC1)C(=O)O**

Energy above the relaxed shape: 2.090 eV

{"atoms": ["N", "C", "C", "C", "C", "C", "C", "C", "O", "O", "H", "H", "H", "H", "H", "H", "H", "H", "H", "H", "H", "H", "H"],
 "positions": [[0.142, 1.142, 2.6], [-0.278, 0.697, 1.304], [0.44, -0.633, 0.917], [-0.161, -1.281, -0.362], [-0.126, -0.301, -1.595], [-1.187, 0.529, -1.785], [-1.005, -0.555, -2.799], [1.903, -0.37, 0.688], [2.66, -0.933, -0.085], [2.531, 0.397, 1.657], [-0.345, 0.666, 3.275], [-0.192, 2.151, 2.811], [-0.036, 1.533, 0.594], [-1.317, 0.596, 1.235], [0.278, -1.225, 1.752], [-1.221, -1.416, -0.178], [0.346, -2.18, -0.545], [0.927, 0.019, -1.889], [-0.89, 1.647, -2.363], [-2.04, 0.585, -1.265], [-0.524, -0.512, -3.713], [-1.62, -1.448, -2.63], [1.834, 0.859, 2.224]],
 "forces": [[0.448, 3.991, 0.125], [1.458, 1.049, -1.93], [-0.746, 2.361, -2.738], [-0.535, 2.767, -0.21], [5.563, -3.683, 1.682], [0.529, 7.189, -5.926], [-0.99, -2.209, 2.566], [3.366, -0.756, 1.722], [-1.813, 0.572, 0.076], [-1.592, 0.381, -0.375], [-1.099, -1.838, 2.121], [0.924, -2.045, -0.89], [-0.003, -0.964, 0.363], [-1.715, -0.519, -0.115], [0.199, -1.631, 1.547], [-0.23, -0.571, 0.108], [0.528, -1.286, -0.411], [-1.574, -0.241, 0.714], [-1.076, -3.011, 2.131], [-2.801, 0.019, 2.035], [0.459, 0.688, -1.628], [0.065, 0.461, -0.39], [0.632, -0.725, -0.576]]}

**CC(=O)NCC(=N)OCc1ccc(N)cc1**

Energy above the relaxed shape: 1.895 eV

{"atoms": ["C", "C", "O", "N", "C", "C", "N", "O", "C", "C", "C", "C", "C", "N", "C", "C", "H", "H", "H", "H", "H", "H", "H", "H", "H", "H", "H", "H", "H", "H", "H"],
 "positions": [[-0.635, -2.067, -1.453], [-1.789, -1.327, -1.008], [-2.458, -0.566, -1.671], [-2.068, -1.454, 0.3], [-2.904, -0.467, 0.984], [-2.138, 0.841, 1.076], [-2.256, 1.941, 0.495], [-1.276, 0.66, 2.132], [-0.151, 1.638, 2.107], [0.846, 1.142, 1.107], [1.716, 0.054, 1.322], [2.601, -0.411, 0.3], [2.651, 0.16, -0.929], [3.642, -0.365, -1.854], [1.768, 1.219, -1.112], [0.912, 1.685, -0.229], [0.247, -1.487, -1.451], [-0.836, -2.432, -2.533], [-0.43, -2.964, -0.863], [-1.361, -1.705, 0.942], [-3.234, -0.82, 1.909], [-3.778, -0.254, 0.255], [-2.92, 1.825, -0.144], [0.297, 1.48, 3.114], [-0.431, 2.621, 1.894], [1.608, -0.382, 2.292], [3.204, -1.371, 0.555], [3.293, -0.095, -2.835], [3.837, -1.298, -1.802], [1.877, 1.629, -2.199], [0.306, 2.538, -0.453]],
 "forces": [[0.176, -2.911, -2.836], [-0.788, 1.39, 0.798], [-0.279, 0.227, -1.228], [-0.973, 0.263, 2.352], [-1.343, 1.548, -4.711], [0.098, -1.263, 2.802], [3.112, 0.593, 2.451], [0.781, 1.513, -0.862], [1.156, -3.28, 1.225], [1.064, -0.325, -2.22], [-0.626, 1.028, -0.862], [0.055, -2.592, 3.355], [1.312, -1.532, 0.186], [-2.988, 5.285, -2.204], [2.866, -0.141, -6.097], [-1.765, 0.903, 3.637], [0.88, 0.925, -0.042], [0.455, 0.699, 1.679], [-0.173, 0.178, 0.071], [1.111, -0.876, 0.076], [-0.343, -0.459, 1.347], [1.087, -0.549, 1.446], [-3.492, -0.144, -3.678], [-0.501, 0.594, -0.588], [-0.841, 1.315, -0.034], [0.529, -0.666, 0.344], [-0.871, 1.89, -0.548], [1.128, -0.852, 1.884], [0.222, -2.756, 0.417], [-0.686, -0.198, 2.058], [-0.363, 0.193, -0.217]]}

**C=C(/C=C\C)c1ccc(OC)cc1**

Energy above the relaxed shape: 7.138 eV

{"atoms": ["C", "C", "C", "C", "C", "C", "C", "C", "C", "O", "C", "C", "C", "H", "H", "H", "H", "H", "H", "H", "H", "H", "H", "H", "H", "H", "H"],
 "positions": [[1.034, -2.599, 0.048], [0.939, -1.335, -0.558], [1.258, -1.084, -1.871], [0.815, -1.788, -3.001], [-0.105, -2.984, -3.099], [0.349, -0.18, 0.282], [-0.416, 0.668, -0.149], [-0.738, 1.882, 0.587], [-0.457, 1.944, 2.051], [-0.877, 2.786, 2.924], [-1.596, 3.98, 2.439], [0.264, 0.758, 2.496], [0.877, -0.211, 1.658], [0.797, -2.971, 0.972], [1.502, -3.444, -0.725], [1.624, -0.116, -2.076], [1.041, -1.182, -4.084], [-1.01, -2.802, -3.898], [-0.687, -3.11, -2.126], [0.413, -3.798, -3.315], [-0.535, 0.797, -1.009], [-1.347, 2.666, 0.3], [-2.444, 3.481, 2.006], [-0.929, 4.257, 1.696], [-1.75, 4.498, 3.115], [0.624, 0.62, 3.638], [1.506, -1.076, 2.16]],
 "forces": [[2.108, 0.177, -6.453], [-1.74, -2.401, 5.236], [-1.186, -1.279, -4.873], [0.637, 3.016, -1.452], [-4.673, 4.46, 0.87], [9.062, -9.858, 4.733], [-3.548, 8.512, 8.999], [0.866, -1.528, 4.898], [0.826, -4.589, -4.878], [-0.435, 2.065, 2.548], [2.766, -11.935, -10.504], [2.622, -0.514, 2.606], [-2.338, 0.668, 0.842], [-0.775, -0.166, 2.17], [-1.165, 2.156, 2.246], [0.778, 0.894, -0.306], [-0.472, -1.927, 3.087], [2.533, -0.394, 1.587], [1.05, -0.028, -1.017], [1.926, -3.803, -1.068], [-2.485, 1.056, -13.089], [-1.038, 1.1, -1.57], [-0.925, 0.8, -0.34], [0.679, 1.806, -1.46], [-2.449, 8.808, 11.245], [-1.251, 0.853, -2.525], [-1.373, 2.052, -1.533]]}